Effects of one substituent, computed (isolated molecules, 298.15 K, ±2 kJ/mol)

Bond dissociation enthalpy:

| substituent | molecule | product | bond dissociation enthalpy (kJ/mol) |
| --- | --- | --- | --- |
| bromo | [N-]=[N+]=CCCCCBr | [CH2]CC=[N+]=[N-] + [CH2]CBr | 367.1 |
| methylthio | CSCCCCC=[N+]=[N-] | [CH2]CSC + [CH2]CC=[N+]=[N-] | 372.0 |
| H | CCCCC=[N+]=[N-] | [CH2]C + [CH2]CC=[N+]=[N-] | 372.8 |
| isopropyl | CC(C)CCCCC=[N+]=[N-] | [CH2]CC(C)C + [CH2]CC=[N+]=[N-] | 374.6 |
| chloro | [N-]=[N+]=CCCCCCl | [CH2]CC=[N+]=[N-] + [CH2]CCl | 375.1 |
| methoxycarbonyl | COC(=O)CCCCC=[N+]=[N-] | [CH2]CC(=O)OC + [CH2]CC=[N+]=[N-] | 375.5 |
| carboxy | [N-]=[N+]=CCCCCC(=O)O | [CH2]CC=[N+]=[N-] + [CH2]CC(=O)O | 376.1 |
| acetoxy | CC(=O)OCCCCC=[N+]=[N-] | [CH2]COC(C)=O + [CH2]CC=[N+]=[N-] | 381.8 |

| substituent | molecule | product | bond dissociation enthalpy (kJ/mol) |
| --- | --- | --- | --- |
| H | COC(=O)c1ccccn1 | COC(=O)c1[c]cccn1 + [H] | 480.4 |
| isopropyl | COC(=O)c1cccc(C(C)C)n1 | COC(=O)c1[c]ccc(C(C)C)n1 + [H] | 481.4 |
| tert-butyl | COC(=O)c1cccc(C(C)(C)C)n1 | COC(=O)c1[c]ccc(C(C)(C)C)n1 + [H] | 481.4 |
| carbamoyl | COC(=O)c1cccc(C(N)=O)n1 | COC(=O)c1[c]ccc(C(N)=O)n1 + [H] | 481.5 |
| ethyl | CCc1cccc(C(=O)OC)n1 | CCc1cc[c]c(C(=O)OC)n1 + [H] | 481.5 |
| acetyl | COC(=O)c1cccc(C(C)=O)n1 | COC(=O)c1[c]ccc(C(C)=O)n1 + [H] | 481.5 |
| methoxycarbonyl | COC(=O)c1cccc(C(=O)OC)n1 | COC(=O)c1[c]ccc(C(=O)OC)n1 + [H] | 481.8 |
| benzyl | COC(=O)c1cccc(Cc2ccccc2)n1 | COC(=O)c1[c]ccc(Cc2ccccc2)n1 + [H] | 481.9 |
| cyclopropyl | COC(=O)c1cccc(C2CC2)n1 | COC(=O)c1[c]ccc(C2CC2)n1 + [H] | 482.0 |
| aminomethyl | COC(=O)c1cccc(CN)n1 | COC(=O)c1[c]ccc(CN)n1 + [H] | 482.2 |
| vinyl | C=Cc1cccc(C(=O)OC)n1 | C=Cc1cc[c]c(C(=O)OC)n1 + [H] | 482.2 |
| phenyl | COC(=O)c1cccc(-c2ccccc2)n1 | COC(=O)c1[c]ccc(-c2ccccc2)n1 + [H] | 482.3 |
| ethynyl | C#Cc1cccc(C(=O)OC)n1 | C#Cc1cc[c]c(C(=O)OC)n1 + [H] | 482.4 |
| formyl | COC(=O)c1cccc(C=O)n1 | COC(=O)c1[c]ccc(C=O)n1 + [H] | 482.5 |
| methylthio | COC(=O)c1cccc(SC)n1 | COC(=O)c1[c]ccc(SC)n1 + [H] | 482.7 |
| methylsulfonyl | COC(=O)c1cccc(S(C)(=O)=O)n1 | COC(=O)c1[c]ccc(S(C)(=O)=O)n1 + [H] | 483.2 |
| trifluoromethyl | COC(=O)c1cccc(C(F)(F)F)n1 | COC(=O)c1[c]ccc(C(F)(F)F)n1 + [H] | 483.6 |
| acetamido | COC(=O)c1cccc(NC(C)=O)n1 | COC(=O)c1[c]ccc(NC(C)=O)n1 + [H] | 483.6 |
| cyano | COC(=O)c1cccc(C#N)n1 | COC(=O)c1[c]ccc(C#N)n1 + [H] | 483.8 |
| hydroxymethyl | COC(=O)c1cccc(CO)n1 | COC(=O)c1[c]ccc(CO)n1 + [H] | 483.8 |
| carboxy | COC(=O)c1cccc(C(=O)O)n1 | COC(=O)c1[c]ccc(C(=O)O)n1 + [H] | 483.8 |
| mercapto | COC(=O)c1cccc(S)n1 | COC(=O)c1[c]ccc(S)n1 + [H] | 483.8 |
| dimethylamino | COC(=O)c1cccc(N(C)C)n1 | COC(=O)c1[c]ccc(N(C)C)n1 + [H] | 484.3 |
| bromo | COC(=O)c1cccc(Br)n1 | COC(=O)c1[c]ccc(Br)n1 + [H] | 484.4 |
| methoxy | COC(=O)c1cccc(OC)n1 | COC(=O)c1[c]ccc(OC)n1 + [H] | 484.7 |
| amino | COC(=O)c1cccc(N)n1 | COC(=O)c1[c]ccc(N)n1 + [H] | 484.8 |
| chloro | COC(=O)c1cccc(Cl)n1 | COC(=O)c1[c]ccc(Cl)n1 + [H] | 484.9 |
| acetoxy | COC(=O)c1cccc(OC(C)=O)n1 | COC(=O)c1[c]ccc(OC(C)=O)n1 + [H] | 485.0 |
| nitro | COC(=O)c1cccc([N+](=O)[O-])n1 | COC(=O)c1[c]ccc([N+](=O)[O-])n1 + [H] | 485.5 |
| hydroxy | COC(=O)c1cccc(O)n1 | COC(=O)c1[c]ccc(O)n1 + [H] | 485.7 |
| fluoro | COC(=O)c1cccc(F)n1 | COC(=O)c1[c]ccc(F)n1 + [H] | 486.9 |

Proton affinity:

| substituent | molecule | product | proton affinity (kJ/mol) |
| --- | --- | --- | --- |
| cyano | COc1ccnc(C#N)n1 | COc1cc[nH+]c(C#N)n1 | 871.9 |
| nitro | COc1ccnc([N+](=O)[O-])n1 | COc1cc[nH+]c([N+](=O)[O-])n1 | 878.6 |
| trifluoromethyl | COc1ccnc(C(F)(F)F)n1 | COc1cc[nH+]c(C(F)(F)F)n1 | 891.0 |
| methylsulfonyl | COc1ccnc(S(C)(=O)=O)n1 | COc1cc[nH+]c(S(C)(=O)=O)n1 | 906.6 |
| chloro | COc1ccnc(Cl)n1 | COc1cc[nH+]c(Cl)n1 | 907.2 |
| carboxy | COc1ccnc(C(=O)O)n1 | COc1cc[nH+]c(C(=O)O)n1 | 917.4 |
| H | COc1ccncn1 | COc1cc[nH+]cn1 | 925.3 |
| methylsulfinyl | COc1ccnc(S(C)=O)n1 | COc1cc[nH+]c(S(C)=O)n1 | 940.9 |
| methyl | COc1ccnc(C)n1 | COc1cc[nH+]c(C)n1 | 945.4 |
| methoxy | COc1ccnc(OC)n1 | COc1cc[nH+]c(OC)n1 | 949.8 |
| amino | COc1ccnc(N)n1 | COc1cc[nH+]c(N)n1 | 949.9 |
| isopropyl | COc1ccnc(C(C)C)n1 | COc1cc[nH+]c(C(C)C)n1 | 954.6 |
| cyclopropyl | COc1ccnc(C2CC2)n1 | COc1cc[nH+]c(C2CC2)n1 | 957.8 |
| carboxymethyl | COc1ccnc(CC(=O)O)n1 | COc1cc[nH+]c(CC(=O)O)n1 | 958.2 |
| aminomethyl | COc1ccnc(CN)n1 | COc1cc[nH+]c(CN)n1 | 976.4 |